## Bonds broken and formed, calculated (gas phase, 298.15 K, bond dissociation enthalpies in kcal/mol, ±0.6 kcal/mol)

CC(=O)NCNC(=O)NCO + hydrogen sulfide (S) -> methanethiol (CS) + O=CNCNC(=O)NCO; broken C-C in CC(=O)NCNC(=O)NCO 89.7, S-H in hydrogen sulfide (S) 90.9; formed C-S in methanethiol (CS) 74.4, C-H in O=CNCNC(=O)NCO 95.1; ΔH 180.6 - 169.5 = 11.1 kcal/mol

CC(=O)OCNC(=O)NCC(C)(C)C + methane (C) -> CNCC(C)(C)C + CC(=O)OCNC=O; broken N-C in CC(=O)OCNC(=O)NCC(C)(C)C 95.7, C-H in methane (C) 104.7; formed N-C in CNCC(C)(C)C 80.3, C-H in CC(=O)OCNC=O 94.7; ΔH 200.4 - 175.0 = 25.4 kcal/mol